Relaxed molecules: calculated positions (Å); atoms in the order of the SMILES, hydrogens last

C1: at (-0.542, -3.124, -1.150)
C2: at (0.497, -2.380, -0.783)
C3: at (0.521, -0.877, -0.709)
N4: at (-0.671, -0.313, -1.319)
C5: at (-0.778, 1.065, -1.375)
C6: at (-1.406, 1.754, -2.343)
S7: at (-2.196, 0.948, -3.684)
C8: at (-1.391, 1.778, -5.071)
C9: at (0.640, -0.449, 0.742)
C10: at (1.841, 0.045, 1.237)
C11: at (1.962, 0.404, 2.576)
C12: at (0.869, 0.273, 3.419)
C13: at (0.987, 0.615, 4.873)
F14: at (-0.117, 1.214, 5.336)
F15: at (2.016, 1.432, 5.118)
F16: at (1.174, -0.481, 5.625)
C17: at (-0.343, -0.217, 2.932)
C18: at (-0.453, -0.578, 1.600)
H19: at (-1.489, -2.687, -1.436)
H20: at (-0.470, -4.202, -1.162)
H21: at (1.423, -2.857, -0.483)
H22: at (1.430, -0.534, -1.222)
H23: at (-0.909, -0.744, -2.203)
H24: at (-0.362, 1.594, -0.527)
H25: at (-1.512, 2.827, -2.256)
H26: at (-1.570, 2.849, -5.023)
H27: at (-0.324, 1.577, -5.072)
H28: at (-1.838, 1.382, -5.980)
H29: at (2.689, 0.158, 0.573)
H30: at (2.896, 0.791, 2.956)
H31: at (-1.190, -0.310, 3.596)
H32: at (-1.387, -0.956, 1.210)

Bonds of each atom but hydrogen, with their lengths:
C1: C2 1.330, H19 1.081, H20 1.080
C2: C1 1.330, C3 1.505, H21 1.084
C3: C2 1.505, N4 1.453, C9 1.517, H22 1.099
N4: C3 1.453, C5 1.383, H23 1.012
C5: N4 1.383, C6 1.344, H24 1.083
C6: C5 1.344, S7 1.753, H25 1.082
S7: C6 1.753, C8 1.806
C8: S7 1.806, H26 1.087, H27 1.086, H28 1.088
C9: C3 1.517, C10 1.390, C18 1.396
C10: C9 1.390, C11 1.392, H29 1.083
C11: C10 1.392, C12 1.387, H30 1.080
C12: C11 1.387, C13 1.498, C17 1.395
C13: C12 1.498, F14 1.339, F15 1.337, F16 1.342
F14: C13 1.339
F15: C13 1.337
F16: C13 1.342
C17: C12 1.395, C18 1.384, H31 1.080
C18: C9 1.396, C17 1.384, H32 1.080

Double bonds: C1=C2, C5=C6
Aromatic bonds: C9:C10, C9:C18, C10:C11, C11:C12, C12:C17, C17:C18

C3 [C@@H]: H22, N4, C9 clockwise seen from C2
C5=C6 Z: N4 and S7 on the same side

SMILES: C=C[C@@H](N/C=C\SC)c1ccc(C(F)(F)F)cc1

N1: at (1.655, -2.861, -1.878)
C2: at (0.828, -2.313, -0.809)
C3: at (0.665, -0.798, -0.806)
C4: at (-0.210, -0.302, 0.337)
C5: at (-0.378, 1.210, 0.348)
C6: at (-1.256, 1.699, 1.493)
N7: at (-1.460, 3.143, 1.565)
H8: at (1.275, -2.602, -2.779)
H9: at (2.585, -2.464, -1.836)
H10: at (-0.156, -2.782, -0.875)
H11: at (1.256, -2.633, 0.143)
H12: at (1.653, -0.332, -0.741)
H13: at (0.234, -0.483, -1.761)
H14: at (-1.195, -0.775, 0.270)
H15: at (0.221, -0.626, 1.289)
H16: at (-0.812, 1.538, -0.601)
H17: at (0.604, 1.688, 0.422)
H18: at (-2.238, 1.227, 1.423)
H19: at (-0.826, 1.375, 2.443)
H20: at (-0.567, 3.613, 1.651)
H21: at (-1.874, 3.477, 0.704)

Bonds of each atom but hydrogen, with their lengths:
N1: C2 1.458, H8 1.012, H9 1.012
C2: N1 1.458, C3 1.524, H10 1.092, H11 1.092
C3: C2 1.524, C4 1.523, H12 1.094, H13 1.094
C4: C3 1.523, C5 1.521, H14 1.095, H15 1.094
C5: C4 1.521, C6 1.523, H16 1.094, H17 1.095
C6: C5 1.523, N7 1.460, H18 1.092, H19 1.092
N7: C6 1.460, H20 1.013, H21 1.012

SMILES: NCCCCCN

C1: at (-2.987, 0.213, 0.609)
C2: at (-1.659, 0.114, 0.452)
C3: at (-1.037, -1.083, -0.070)
C4: at (0.264, -1.314, -0.359)
O5: at (0.636, -2.569, -0.704)
C6: at (1.416, -0.373, -0.339)
O7: at (2.533, -0.870, -0.419)
C8: at (1.234, 1.095, -0.303)
C9: at (2.229, 1.889, 0.098)
H10: at (-3.436, 1.103, 1.024)
H11: at (-3.647, -0.598, 0.329)
H12: at (-1.038, 0.938, 0.771)
H13: at (-1.691, -1.937, -0.200)
H14: at (1.602, -2.538, -0.779)
H15: at (0.293, 1.503, -0.640)
H16: at (2.119, 2.963, 0.105)
H17: at (3.168, 1.464, 0.425)

Bonds of each atom but hydrogen, with their lengths:
C1: C2 1.341, H10 1.080, H11 1.082
C2: C1 1.341, C3 1.446, H12 1.080
C3: C2 1.446, C4 1.353, H13 1.083
C4: C3 1.353, O5 1.354, C6 1.488
O5: C4 1.354, H14 0.969
C6: C4 1.488, O7 1.225, C8 1.480
O7: C6 1.225
C8: C6 1.480, C9 1.335, H15 1.080
C9: C8 1.335, H16 1.080, H17 1.081

Double bonds: C1=C2, C3=C4, C6=O7, C8=C9

C3=C4 E: C2 and O5 on opposite sides

SMILES: C=C/C=C(/O)C(=O)C=C

S1: at (0.130, -1.714, -1.912)
C2: at (-0.296, 0.036, -1.854)
C3: at (0.103, 0.852, -3.100)
C4: at (0.423, 2.034, -2.156)
C5: at (0.531, 1.018, -0.996)
C6: at (-0.005, 1.389, 0.377)
C7: at (-0.086, 0.180, 1.267)
C8: at (1.068, -0.353, 1.845)
C9: at (1.016, -1.523, 2.593)
C10: at (-0.196, -2.183, 2.773)
C11: at (-1.353, -1.658, 2.211)
C12: at (-1.296, -0.484, 1.465)
H13: at (-0.285, -2.024, -0.677)
H14: at (-1.361, 0.151, -1.645)
H15: at (1.011, 0.451, -3.549)
H16: at (-0.651, 0.991, -3.870)
H17: at (-0.441, 2.685, -2.026)
H18: at (1.298, 2.638, -2.381)
H19: at (1.552, 0.641, -0.918)
H20: at (0.638, 2.149, 0.826)
H21: at (-0.998, 1.829, 0.264)
H22: at (2.015, 0.152, 1.701)
H23: at (1.920, -1.921, 3.031)
H24: at (-0.236, -3.095, 3.351)
H25: at (-2.300, -2.160, 2.352)
H26: at (-2.200, -0.080, 1.028)

Bonds of each atom but hydrogen, with their lengths:
S1: C2 1.802, H13 1.339
C2: S1 1.802, C3 1.542, C5 1.544, H14 1.091
C3: C2 1.542, C4 1.546, H15 1.089, H16 1.087
C4: C3 1.546, C5 1.546, H17 1.090, H18 1.087
C5: C2 1.544, C4 1.546, C6 1.520, H19 1.091
C6: C5 1.520, C7 1.503, H20 1.092, H21 1.092
C7: C6 1.503, C8 1.396, C12 1.394
C8: C7 1.396, C9 1.390, H22 1.083
C9: C8 1.390, C10 1.392, H23 1.080
C10: C9 1.392, C11 1.389, H24 1.080
C11: C10 1.389, C12 1.392, H25 1.081
C12: C7 1.394, C11 1.392, H26 1.082

Aromatic bonds: C7:C8, C7:C12, C8:C9, C9:C10, C10:C11, C11:C12

SMILES: S[C@@H]1CC[C@H]1Cc1ccccc1

C1: at (1.268, 3.770, 3.946)
C2: at (0.753, 2.334, 3.863)
C3: at (-0.468, 2.223, 3.010)
C4: at (-0.562, 1.472, 1.902)
C5: at (-1.763, 1.403, 1.094)
C6: at (-1.934, 0.660, -0.023)
C7: at (-0.954, -0.215, -0.624)
C8: at (-1.212, -0.933, -1.733)
C9: at (-0.302, -1.856, -2.409)
C10: at (1.033, -2.033, -2.024)
C11: at (1.850, -2.934, -2.689)
C12: at (1.356, -3.679, -3.758)
C13: at (0.036, -3.508, -4.157)
C14: at (-0.781, -2.605, -3.488)
H15: at (1.539, 4.139, 2.958)
H16: at (2.144, 3.836, 4.590)
H17: at (0.502, 4.432, 4.351)
H18: at (1.531, 1.678, 3.469)
H19: at (0.522, 1.982, 4.871)
H20: at (-1.330, 2.813, 3.313)
H21: at (0.300, 0.889, 1.600)
H22: at (-2.595, 2.010, 1.431)
H23: at (-2.894, 0.712, -0.525)
H24: at (0.014, -0.295, -0.149)
H25: at (-2.198, -0.841, -2.180)
H26: at (1.440, -1.461, -1.201)
H27: at (2.877, -3.057, -2.376)
H28: at (1.996, -4.380, -4.275)
H29: at (-0.358, -4.078, -4.988)
H30: at (-1.809, -2.477, -3.800)

Bonds of each atom but hydrogen, with their lengths:
C1: C2 1.528, H15 1.089, H16 1.089, H17 1.090
C2: C1 1.528, C3 1.494, H18 1.091, H19 1.092
C3: C2 1.494, C4 1.342, H20 1.088
C4: C3 1.342, C5 1.449, H21 1.084
C5: C4 1.449, C6 1.352, H22 1.084
C6: C5 1.352, C7 1.445, H23 1.085
C7: C6 1.445, C8 1.346, H24 1.081
C8: C7 1.346, C9 1.462, H25 1.086
C9: C8 1.462, C10 1.401, C14 1.398
C10: C9 1.401, C11 1.386, H26 1.082
C11: C10 1.386, C12 1.393, H27 1.081
C12: C11 1.393, C13 1.390, H28 1.081
C13: C12 1.390, C14 1.389, H29 1.082
C14: C9 1.398, C13 1.389, H30 1.082

Double bonds: C3=C4, C5=C6, C7=C8
Aromatic bonds: C9:C10, C9:C14, C10:C11, C11:C12, C12:C13, C13:C14

C3=C4 E: C2 and C5 on opposite sides
C5=C6 Z: C4 and C7 on the same side
C7=C8 E: C6 and C9 on opposite sides

SMILES: CC/C=C/C=C\C=C\c1ccccc1

C1: at (0.846, 0.601, 1.790)
S2: at (-0.732, -0.087, 1.267)
O3: at (-1.621, 1.048, 0.945)
C4: at (-0.135, -0.723, -0.280)
C5: at (-0.672, -0.240, -1.402)
C6: at (-0.291, -0.724, -2.690)
N7: at (0.013, -1.108, -3.740)
H8: at (0.671, 1.068, 2.756)
H9: at (1.576, -0.200, 1.888)
H10: at (1.162, 1.340, 1.057)
H11: at (0.594, -1.522, -0.250)
H12: at (-1.412, 0.548, -1.341)

Bonds of each atom but hydrogen, with their lengths:
C1: S2 1.799, H8 1.087, H9 1.088, H10 1.088
S2: C1 1.799, O3 1.477, C4 1.776
O3: S2 1.477
C4: S2 1.776, C5 1.334, H11 1.082
C5: C4 1.334, C6 1.428, H12 1.083
C6: C5 1.428, N7 1.159
N7: C6 1.159

Double bonds: S2=O3, C4=C5
Triple bond: C6#N7

C4=C5 E: S2 and C6 on opposite sides

SMILES: C[S@@](=O)/C=C/C#N

N1: at (-0.357, 1.607, 3.003)
C2: at (-0.039, 1.339, 1.671)
C3: at (0.381, 0.163, 1.193)
C4: at (0.593, -0.120, -0.244)
C5: at (-0.177, 0.608, -1.308)
C6: at (-0.466, -0.845, -1.034)
C7: at (-0.049, -1.847, -2.052)
F8: at (0.254, -3.064, -1.446)
H9: at (-0.147, 2.547, 3.294)
H10: at (0.014, 0.934, 3.656)
H11: at (-0.224, 2.166, 0.997)
H12: at (0.576, -0.651, 1.883)
H13: at (1.605, -0.397, -0.518)
H14: at (-0.924, 1.323, -1.003)
H15: at (0.339, 0.852, -2.226)
H16: at (-1.386, -1.060, -0.508)
H17: at (-0.838, -2.042, -2.779)
H18: at (0.847, -1.512, -2.577)

Bonds of each atom but hydrogen, with their lengths:
N1: C2 1.395, H9 1.006, H10 1.008
C2: N1 1.395, C3 1.337, H11 1.083
C3: C2 1.337, C4 1.480, H12 1.085
C4: C3 1.480, C5 1.502, C6 1.507, H13 1.084
C5: C4 1.502, C6 1.507, H14 1.078, H15 1.081
C6: C4 1.507, C5 1.507, C7 1.488, H16 1.081
C7: C6 1.488, F8 1.393, H17 1.090, H18 1.091
F8: C7 1.393

Double bond: C2=C3

C2=C3 E: N1 and C4 on opposite sides

SMILES: N/C=C/[C@@H]1C[C@H]1CF

C1: at (-1.653, 0.462, -1.038)
C2: at (-1.394, -0.369, -0.013)
C3: at (-2.582, -0.909, 0.697)
O4: at (-2.540, -1.710, 1.602)
C5: at (-0.109, -0.872, 0.476)
C6: at (1.162, -0.459, 0.329)
C7: at (1.696, 0.709, -0.413)
N8: at (2.977, 1.023, -0.067)
O9: at (1.102, 1.335, -1.274)
H10: at (-0.871, 0.895, -1.638)
H11: at (-2.686, 0.699, -1.259)
H12: at (-3.547, -0.521, 0.327)
H13: at (-0.240, -1.731, 1.124)
H14: at (1.910, -1.040, 0.857)
H15: at (3.366, 1.863, -0.457)
H16: at (3.409, 0.627, 0.745)

Bonds of each atom but hydrogen, with their lengths:
C1: C2 1.345, H10 1.077, H11 1.083
C2: C1 1.345, C3 1.486, C5 1.464
C3: C2 1.486, O4 1.209, H12 1.104
O4: C3 1.209
C5: C2 1.464, C6 1.344, H13 1.084
C6: C5 1.344, C7 1.483, H14 1.084
C7: C6 1.483, N8 1.364, O9 1.219
N8: C7 1.364, H15 1.005, H16 1.001
O9: C7 1.219

Double bonds: C1=C2, C3=O4, C5=C6, C7=O9

C5=C6 Z: C2 and C7 on the same side

SMILES: C=C(C=O)/C=C\C(N)=O